Computed conformers (gas phase, atoms numbered as in the SMILES, hydrogens last, from a machine-learned potential, ±0.4 kJ/mol)

COCC#CCC(=O)O

conformer,shape,ΔE (kJ/mol)
1,C1-O2-C3-C4 -64°; C5-C6-C7-O8 0°; C6-C7-O9-H17 180°,0.0
2,C1-O2-C3-C4 -66°; C5-C6-C7-O8 -1°; C6-C7-O9-H17 180°,1.9
3,C1-O2-C3-C4 65°; C5-C6-C7-O8 135°; C6-C7-O9-H17 -178°,3.5
4,C1-O2-C3-C4 66°; C5-C6-C7-O8 -131°; C6-C7-O9-H17 179°,4.7
5,C1-O2-C3-C4 180°; C5-C6-C7-O8 1°; C6-C7-O9-H17 -180°,6.5

17
COCC#CCC(=O)O conformer 1, 0.0 kJ/mol
C -2.062 -0.795 -1.439
O -2.706 -0.496 -0.214
C -2.253 0.716 0.340
C -0.831 0.676 0.706
C 0.346 0.593 0.949
C 1.772 0.470 1.210
C 2.495 -0.307 0.132
O 2.008 -0.796 -0.847
O 3.810 -0.383 0.422
H -0.986 -0.919 -1.303
H -2.494 -1.723 -1.800
H -2.241 -0.003 -2.173
H -2.417 1.543 -0.362
H -2.861 0.897 1.224
H 1.960 -0.032 2.161
H 2.244 1.450 1.284
H 4.217 -0.889 -0.292

17
COCC#CCC(=O)O conformer 2, 1.9 kJ/mol
C 2.204 1.977 0.336
O 1.472 2.422 -0.787
C 0.092 2.170 -0.655
C -0.242 0.740 -0.648
C -0.517 -0.433 -0.621
C -0.849 -1.849 -0.595
C -1.495 -2.292 0.699
O -1.726 -1.610 1.657
O -1.789 -3.608 0.638
H 3.241 2.246 0.163
H 1.849 2.464 1.250
H 2.123 0.895 0.460
H -0.390 2.656 -1.501
H -0.293 2.625 0.265
H -1.527 -2.109 -1.408
H 0.043 -2.459 -0.740
H -2.194 -3.834 1.485

17
COCC#CCC(=O)O conformer 3, 3.5 kJ/mol
C 2.132 -0.961 -1.046
O 1.453 -2.118 -0.602
C 0.939 -1.964 0.701
C -0.113 -0.941 0.784
C -0.958 -0.083 0.818
C -1.981 0.957 0.835
C -1.847 1.948 -0.301
O -2.762 2.338 -0.974
O -0.584 2.384 -0.452
H 2.511 -1.181 -2.039
H 1.462 -0.100 -1.092
H 2.969 -0.723 -0.383
H 0.535 -2.932 0.987
H 1.743 -1.709 1.400
H -2.980 0.533 0.773
H -1.914 1.526 1.765
H -0.605 3.027 -1.172

17
COCC#CCC(=O)O conformer 4, 4.7 kJ/mol
C -0.531 1.295 -2.814
O 0.564 1.812 -2.087
C 0.301 1.879 -0.705
C 0.141 0.559 -0.078
C -0.000 -0.522 0.435
C -0.150 -1.839 1.046
C 0.510 -1.953 2.403
O 1.246 -2.843 2.731
O 0.143 -0.956 3.226
H -0.250 1.310 -3.862
H -0.759 0.270 -2.513
H -1.422 1.913 -2.669
H -0.600 2.474 -0.517
H 1.147 2.395 -0.257
H -1.210 -2.065 1.183
H 0.280 -2.611 0.413
H 0.590 -1.118 4.066

NCCC[C@@H](Cl)c1ccco1

conformer,shape,ΔE (kJ/mol)
1,H12-N1-C2-C3 178°; N1-C2-C3-C4 69°; C2-C3-C4-C5 -71°; C3-C4-C5-Cl6 -179°; C4-C5-C7-C8 131°,0.0
2,H12-N1-C2-C3 180°; N1-C2-C3-C4 52°; C2-C3-C4-C5 50°; C3-C4-C5-Cl6 57°; C4-C5-C7-C8 130°,0.1
3,H12-N1-C2-C3 -177°; N1-C2-C3-C4 179°; C2-C3-C4-C5 180°; C3-C4-C5-Cl6 176°; C4-C5-C7-C8 132°,2.0
4,H12-N1-C2-C3 169°; N1-C2-C3-C4 63°; C2-C3-C4-C5 178°; C3-C4-C5-Cl6 176°; C4-C5-C7-C8 132°,2.2
5,H12-N1-C2-C3 -169°; N1-C2-C3-C4 -62°; C2-C3-C4-C5 -177°; C3-C4-C5-Cl6 64°; C4-C5-C7-C8 133°,3.8

CCO[C@@H]1CC[C@@]1(CN)[P@@](C)CN(C)C

conformer,shape,ΔE (kJ/mol)
1,C1-C2-O3-C4 -83°; C2-O3-C4-C5 -89°; C6-C7-C8-N9 -168°; C7-C8-N9-H28 -59°; C6-C7-P10-C11 -45°; hydrogen bond N9-H···O3 2.21 Å,0.0
2,C1-C2-O3-C4 -180°; C2-O3-C4-C5 -74°; C6-C7-C8-N9 64°; C7-C8-N9-H28 63°; C6-C7-P10-C11 48°,0.7
3,C1-C2-O3-C4 72°; C2-O3-C4-C5 -88°; C6-C7-C8-N9 -168°; C7-C8-N9-H28 59°; C6-C7-P10-C11 55°; hydrogen bond N9-H···O3 2.24 Å; hydrogen bond N9-H···N13 2.18 Å,1.4
4,C1-C2-O3-C4 180°; C2-O3-C4-C5 -73°; C6-C7-C8-N9 -171°; C7-C8-N9-H28 -179°; C6-C7-P10-C11 158°; hydrogen bond N9-H···O3 2.22 Å,1.7
5,C1-C2-O3-C4 179°; C2-O3-C4-C5 -74°; C6-C7-C8-N9 -171°; C7-C8-N9-H28 -178°; C6-C7-P10-C11 155°; hydrogen bond N9-H···O3 2.23 Å,6.0

CCO[C@@H]1CC[C@@]1(CN)[P@](C)CN(C)C

conformer,shape,ΔE (kJ/mol)
1,C1-C2-O3-C4 -178°; C2-O3-C4-C5 -71°; C6-C7-C8-N9 -169°; C7-C8-N9-H28 -62°; C6-C7-P10-C11 54°; hydrogen bond N9-H···O3 2.21 Å,0.0
2,C1-C2-O3-C4 -72°; C2-O3-C4-C5 -66°; C6-C7-C8-N9 -173°; C7-C8-N9-H28 -71°; C6-C7-P10-C11 28°,2.3
3,C1-C2-O3-C4 180°; C2-O3-C4-C5 -76°; C6-C7-C8-N9 -46°; C7-C8-N9-H28 60°; C6-C7-P10-C11 -81°,5.0
4,C1-C2-O3-C4 -179°; C2-O3-C4-C5 -74°; C6-C7-C8-N9 -174°; C7-C8-N9-H28 72°; C6-C7-P10-C11 145°; hydrogen bond N9-H···O3 2.25 Å,5.9
5,C1-C2-O3-C4 69°; C2-O3-C4-C5 -95°; C6-C7-C8-N9 -45°; C7-C8-N9-H28 167°; C6-C7-P10-C11 51°; hydrogen bond N9-H···O3 2.26 Å,6.2